Conformers, calculated (isolated molecules, atoms numbered as in the SMILES, hydrogens last, ±0.4 kJ/mol):

CC[C@@H]1C[C@]2(C(N)=O)C[C@@]2(CSc2nnns2)CN1:

conformer  shape                                                                                                                                                                                                relative energy (kJ/mol)
1          C1-C2-C3-C4 -58°; C4-C5-C6-N7 -32°; C5-C6-N7-H28 -9°; C9-C10-C11-S12 93°; C10-C11-S12-C13 104°                                                                                                       0.0
2          C1-C2-C3-C4 62°; C4-C5-C6-N7 -38°; C5-C6-N7-H28 -167°; C9-C10-C11-S12 84°; C10-C11-S12-C13 179°; C2 on C3 equatorial; C6 on C5 axial; C9 on C5 equatorial; C9 on C10 equatorial; C11 on C10 axial    4.0
3          C1-C2-C3-C4 -168°; C4-C5-C6-N7 163°; C5-C6-N7-H28 -173°; C9-C10-C11-S12 94°; C10-C11-S12-C13 104°                                                                                                    9.0
4          C1-C2-C3-C4 -173°; C4-C5-C6-N7 164°; C5-C6-N7-H28 -175°; C9-C10-C11-S12 98°; C10-C11-S12-C13 -92°; C2 on C3 equatorial; C6 on C5 axial; C9 on C5 equatorial; C9 on C10 equatorial; C11 on C10 axial  11.7
5          C1-C2-C3-C4 -61°; C4-C5-C6-N7 162°; C5-C6-N7-H28 -22°; C9-C10-C11-S12 84°; C10-C11-S12-C13 178°; C2 on C3 equatorial; C6 on C5 axial; C9 on C5 equatorial; C9 on C10 equatorial; C11 on C10 axial    14.6

C[P@@](CC(F)(F)F)c1cccnc1:

conformer  shape                                                   relative energy (kJ/mol)
1          C1-P2-C3-C4 -84°; P2-C3-C4-F5 60°; C1-P2-C8-C9 136°     0.0
2          C1-P2-C3-C4 -174°; P2-C3-C4-F5 62°; C1-P2-C8-C9 140°    0.7
3          C1-P2-C3-C4 -175°; P2-C3-C4-F5 -178°; C1-P2-C8-C9 -47°  1.3
4          C1-P2-C3-C4 37°; P2-C3-C4-F5 -71°; C1-P2-C8-C9 2°       2.6
5          C1-P2-C3-C4 39°; P2-C3-C4-F5 -71°; C1-P2-C8-C9 -179°    3.4

CC(C)(CC(=O)O)[C@@H]1CCNCC[C@@H]1[N+](=O)[O-]:

conformer  shape                                                                                           relative energy (kJ/mol)
1          C1-C2-C4-C5 171°; C2-C4-C5-O6 -91°; C4-C5-O7-H26 -179°; C1-C2-C8-C9 73°; C13-C14-N15-O16 -106°  0.0
2          C1-C2-C4-C5 -164°; C2-C4-C5-O6 4°; C4-C5-O7-H26 179°; C1-C2-C8-C9 -49°; C13-C14-N15-O16 55°     10.0
3          C1-C2-C4-C5 173°; C2-C4-C5-O6 70°; C4-C5-O7-H26 179°; C1-C2-C8-C9 74°; C13-C14-N15-O16 155°     10.2
4          C1-C2-C4-C5 -56°; C2-C4-C5-O6 89°; C4-C5-O7-H26 180°; C1-C2-C8-C9 -60°; C13-C14-N15-O16 118°    12.1

CC(C)(CC(=O)O)[C@@H]1CCNCC[C@H]1[N+](=O)[O-]:

conformer  shape                                                                                          relative energy (kJ/mol)
1          C1-C2-C4-C5 -172°; C2-C4-C5-O6 90°; C4-C5-O7-H26 178°; C1-C2-C8-C9 56°; C13-C14-N15-O16 90°    0.0
2          C1-C2-C4-C5 48°; C2-C4-C5-O6 77°; C4-C5-O7-H26 179°; C1-C2-C8-C9 174°; C13-C14-N15-O16 90°     3.5
3          C1-C2-C4-C5 46°; C2-C4-C5-O6 78°; C4-C5-O7-H26 179°; C1-C2-C8-C9 50°; C13-C14-N15-O16 89°      4.6
4          C1-C2-C4-C5 -168°; C2-C4-C5-O6 94°; C4-C5-O7-H26 178°; C1-C2-C8-C9 57°; C13-C14-N15-O16 91°    5.9
5          C1-C2-C4-C5 -175°; C2-C4-C5-O6 -14°; C4-C5-O7-H26 178°; C1-C2-C8-C9 73°; C13-C14-N15-O16 107°  7.1

FC(F)(F)Oc1ccc(C2CCC2)[nH]1:

conformer  shape                                                  relative energy (kJ/mol)
1          F1-C2-O5-C6 176°; C2-O5-C6-C7 84°; C8-C9-C10-C11 128°  0.0
2          F1-C2-O5-C6 180°; C2-O5-C6-C7 1°; C8-C9-C10-C11 -128°  4.8
3          F1-C2-O5-C6 178°; C2-O5-C6-C7 13°; C8-C9-C10-C11 -3°   5.6
4          F1-C2-O5-C6 179°; C2-O5-C6-C7 2°; C8-C9-C10-C11 -105°  5.8
5          F1-C2-O5-C6 61°; C2-O5-C6-C7 -1°; C8-C9-C10-C11 52°    7.9

COc1cnncc1C(N)=O:

conformer  shape                                                    relative energy (kJ/mol)
1          C1-O2-C3-C4 1°; C7-C8-C9-N10 179°; C8-C9-N10-H17 -179°   0.0
2          C1-O2-C3-C4 -3°; C7-C8-C9-N10 -49°; C8-C9-N10-H17 -177°  17.4